Reaction enthalpies from bond strengths, computed (gas phase, 298.15 K, bond dissociation enthalpies in kJ/mol, from a machine-learned potential, ±3 kJ/mol):

CC(=O)Oc1ccc2ccc(S(C)(=O)=O)nc2c1 + [H][H] → CS(=O)(=O)c1ccc2ccc(O)cc2n1 + CC=O
Broken: O-C in CC(=O)Oc1ccc2ccc(S(C)(=O)=O)nc2c1 321, H-H in [H][H] 435
Formed: O-H in CS(=O)(=O)c1ccc2ccc(O)cc2n1 373, C-H in CC=O 373
ΔH = 756 - 746 = 10 kJ/mol